Proton affinities (calculated, gas phase, 298.15 K, from a machine-learned potential, ±2 kJ/mol)

[N-]=[N+]=NC(=O)CC1CC1

ion formed,atom,proton affinity (kJ/mol)
[N-]=[N+]=NC(=[OH+])CC1CC1,O,839.8

[N-]=[N+]=NC(=O)CC1CO1

ion formed,atom,proton affinity (kJ/mol)
[N-]=[N+]=NC(=[OH+])CC1CO1,O,854.7